Isomers, computed (isolated molecules, 298.15 K):

C13H15NO (±0.7 kcal/mol)

| isomer | enthalpy above the lowest of these (kcal/mol) |
| --- | --- |
| CCOCc1cccc2cc(N)ccc12 | 0.0 |
| CC(C)(C)CC(=O)c1ccc(C#N)cc1 | 0.3 |
| CC(C)(C)c1c(O)cnc2ccccc12 | 2.2 |
| C=CC/C=C/c1cccc(NC(C)=O)c1 | 12.8 |
| C=CC[C@H]1C(=O)N[C@@H]1Cc1ccccc1 | 16.9 |
| C=CC/C=N/C(=O)Cc1ccc(C)cc1 | 19.2 |
| C=Cc1cccc(C(=O)NCC2CC2)c1 | 21.7 |
| O=C1N[C@H](c2ccccc2)[C@H]1C1CCC1 | 21.7 |
| C=C/C=C(\C(=O)c1ccccc1)N(C)C | 34.2 |
| CN(C)c1ccc2cc(C3CC3)oc2c1 | 34.8 |
| C#CCN(C)C(=O)CCc1ccccc1 | 38.0 |
| C#CN1CCO[C@H](Cc2ccccc2)C1 | 57.5 |

C8H14O3 (±0.2 kcal/mol)

| isomer | enthalpy above the lowest of these (kcal/mol) |
| --- | --- |
| CC[C@H]1C(=O)OC[C@@H]1CCO | 0.0 |
| CC[C@H]1C(=O)OC[C@H]1CCO | 1.0 |

C5H10F3NO2S (±0.5 kcal/mol)

| isomer | enthalpy above the lowest of these (kcal/mol) |
| --- | --- |
| CCCS(=O)(=O)NCC(F)(F)F | 0.0 |
| CS(=O)(=O)C[C@H](N)CC(F)(F)F | 0.4 |
| CS(=O)(=O)[C@H](CN)CC(F)(F)F | 1.8 |
| CS(=O)(=O)C[C@H](CN)C(F)(F)F | 2.4 |
| CCCNS(=O)(=O)CC(F)(F)F | 4.2 |
| C[S@](=O)C[C@@H](CN)OC(F)(F)F | 15.4 |

C14H19F2NS2 (±0.3 kcal/mol)

| isomer | enthalpy above the lowest of these (kcal/mol) |
| --- | --- |
| CSC(F)(F)N1C[C@H](CCc2ccccc2)[C@@H](S)C1 | 0.0 |
| CSC(F)(F)N1C[C@H](CCc2ccccc2)[C@H](S)C1 | 1.6 |

C3H4N4O2S (±0.2 kcal/mol)

| isomer | enthalpy above the lowest of these (kcal/mol) |
| --- | --- |
| CO/C(=N/O)c1nnsn1 | 0.0 |
| CO/C(=N\O)c1nnsn1 | 1.8 |

C13H18F3N3O (±0.3 kcal/mol)

| isomer | enthalpy above the lowest of these (kcal/mol) |
| --- | --- |
| CC[C@H]1N[C@@H](OC(F)(F)F)NC[C@@H]1Cc1ccccn1 | 0.0 |
| CC[C@H]1N[C@@H](OC(F)(F)F)NC[C@H]1Cc1ccccn1 | 0.5 |
| CC[C@H]1N[C@H](OC(F)(F)F)NC[C@H]1Cc1ccccn1 | 1.1 |
| CC[C@H]1N[C@H](OC(F)(F)F)NC[C@@H]1Cc1ccccn1 | 1.8 |

C13H15FN4O5S (±0.3 kcal/mol)

| isomer | enthalpy above the lowest of these (kcal/mol) |
| --- | --- |
| CO[C@]1([C@@H](Oc2cnn[nH]2)[N+](=O)[O-])C[C@H](F)[C@H](C)c2scc(O)c21 | 0.0 |
| CO[C@]1([C@H](Oc2cnn[nH]2)[N+](=O)[O-])C[C@H](F)[C@H](C)c2scc(O)c21 | 0.9 |
| CO[C@]1([C@H](Oc2cnn[nH]2)[N+](=O)[O-])C[C@@H](F)[C@H](C)c2scc(O)c21 | 1.1 |
| CO[C@]1([C@H](Oc2cnn[nH]2)[N+](=O)[O-])C[C@@H](F)[C@@H](C)c2scc(O)c21 | 3.6 |

C11H21BN2O7S (±0.3 kcal/mol)

| isomer | enthalpy above the lowest of these (kcal/mol) |
| --- | --- |
| C=C[C@]1(S(N)(=O)=O)C[C@@H](CO)[C@H](/C(=N/O)B(O)OCCO)C1 | 0.0 |
| C=C[C@]1(S(N)(=O)=O)C[C@H](CO)[C@H](/C(=N\O)B(O)OCCO)C1 | 0.4 |
| C=C[C@]1(S(N)(=O)=O)C[C@H](CO)[C@@H](/C(=N/O)B(O)OCCO)C1 | 3.8 |
| C=C[C@]1(S(N)(=O)=O)C[C@H](CO)[C@H](/C(=N/O)B(O)OCCO)C1 | 4.1 |